A relaxed molecule, computed positions (Å). Atoms in the order of the SMILES, hydrogens last

atom x y z
C1 1.748 1.348 -0.785
C2 0.497 0.875 -0.772
C3 -0.552 1.361 -1.728
C4 0.109 -0.157 0.214
C5 -1.179 -0.684 0.269
C6 -1.434 -1.646 1.234
N7 -0.508 -2.073 2.093
C8 0.681 -1.500 1.945
Cl9 1.904 -2.029 3.043
N10 1.051 -0.583 1.074
H11 2.483 0.981 -0.085
H12 2.042 2.103 -1.500
H13 -0.943 0.545 -2.337
H14 -0.134 2.111 -2.392
H15 -1.396 1.807 -1.199
H16 -1.956 -0.362 -0.406
H17 -2.413 -2.095 1.330

SMILES: C=C(C)c1ccnc(Cl)n1